## Electron affinities of radicals, calculated (isolated molecules, 298.15 K, ±1.8 kJ/mol)

radical: anion; electron affinity (kJ/mol)
[NH]C1=CCCC1: [NH-]C1=CCCC1; 100